Conformers, computed (isolated molecules, atoms numbered as in the SMILES, hydrogens last, from a machine-learned potential, ±0.004 eV):

COCCC(=O)/C=C\CCO:

conformer	shape	ΔE (eV)
1	C1-O2-C3-C4 -66°; O2-C3-C4-C5 -49°; C3-C4-C5-O6 113°; C4-C5-C7-C8 148°; C7-C8-C9-C10 98°; hydrogen bond O11-H···O6 1.94 Å	0.000
2	C1-O2-C3-C4 -79°; O2-C3-C4-C5 -177°; C3-C4-C5-O6 -3°; C4-C5-C7-C8 153°; C7-C8-C9-C10 97°; hydrogen bond O11-H···O6 1.95 Å	0.029
3	C1-O2-C3-C4 -178°; O2-C3-C4-C5 69°; C3-C4-C5-O6 54°; C4-C5-C7-C8 41°; C7-C8-C9-C10 97°; hydrogen bond O11-H···O2 1.90 Å	0.040
4	C1-O2-C3-C4 82°; O2-C3-C4-C5 74°; C3-C4-C5-O6 165°; C4-C5-C7-C8 151°; C7-C8-C9-C10 98°; hydrogen bond O11-H···O6 1.94 Å	0.075
5	C1-O2-C3-C4 -180°; O2-C3-C4-C5 -179°; C3-C4-C5-O6 -1°; C4-C5-C7-C8 -162°; C7-C8-C9-C10 -89°	0.087

COCCC(=O)/C=C/CCl:

conformer	shape	ΔE (eV)
1	C1-O2-C3-C4 -180°; O2-C3-C4-C5 -180°; C3-C4-C5-O6 0°; C4-C5-C7-C8 180°; C7-C8-C9-Cl10 0°	0.000
2	C1-O2-C3-C4 -176°; O2-C3-C4-C5 69°; C3-C4-C5-O6 82°; C4-C5-C7-C8 10°; C7-C8-C9-Cl10 -117°	0.015
3	C1-O2-C3-C4 -171°; O2-C3-C4-C5 73°; C3-C4-C5-O6 24°; C4-C5-C7-C8 1°; C7-C8-C9-Cl10 119°	0.015
4	C1-O2-C3-C4 171°; O2-C3-C4-C5 -72°; C3-C4-C5-O6 -24°; C4-C5-C7-C8 4°; C7-C8-C9-Cl10 122°	0.021
5	C1-O2-C3-C4 179°; O2-C3-C4-C5 -180°; C3-C4-C5-O6 0°; C4-C5-C7-C8 0°; C7-C8-C9-Cl10 -1°	0.022